Relaxed molecules: calculated positions (Å); atoms in the order of the SMILES, hydrogens last

atom x y z
F1 -3.070 -0.724 1.100
C2 -2.764 -1.902 0.548
F3 -2.885 -2.832 1.507
F4 -3.713 -2.170 -0.363
C5 -1.408 -1.922 -0.061
C6 -0.589 -0.864 -0.047
C7 0.730 -0.886 -0.641
C8 1.596 0.151 -0.654
C9 1.377 1.462 -0.087
C10 2.311 2.425 -0.162
S11 2.210 4.048 0.463
H12 -1.130 -2.863 -0.518
H13 -0.932 0.044 0.427
H14 1.035 -1.814 -1.107
H15 2.555 0.000 -1.137
H16 0.438 1.673 0.409
H17 3.256 2.231 -0.655
H18 0.980 3.941 0.978

SMILES: FC(F)(F)/C=C/C=C\C=C\S

atom x y z
N1 -0.128 2.512 0.515
C2 0.697 1.895 -0.396
C3 0.732 0.578 -0.696
C4 -0.076 -0.425 -0.062
C5 -0.033 -1.746 -0.336
C6 -0.907 -2.669 0.376
O7 -0.932 -3.871 0.203
H8 -0.547 1.939 1.226
H9 0.174 3.407 0.853
H10 1.335 2.576 -0.942
H11 1.414 0.264 -1.473
H12 -0.791 -0.110 0.693
H13 0.640 -2.158 -1.076
H14 -1.579 -2.195 1.117

SMILES: N/C=C\C=C\C=O